Enthalpies of isomers, calculated (isolated molecules, 298.15 K):

**C5H6O2 (±0.7 kJ/mol)**

| isomer | ΔH relative to the lowest isomer listed (kJ/mol) |
| --- | --- |
| CO/C=C/C=C=O | 4.3 |
| CO/C=C\C=C=O | 0.0 |

**C10H12ClNOS (±1 kJ/mol)**

| isomer | ΔH relative to the lowest isomer listed (kJ/mol) |
| --- | --- |
| C/N=C(\Cc1ccc(Cl)cc1)[S@@](C)=O | 0.0 |
| C/N=C(/Cc1ccc(Cl)cc1)[S@@](C)=O | 0.7 |

**C7H12O (±0.8 kJ/mol)**

| isomer | ΔH relative to the lowest isomer listed (kJ/mol) |
| --- | --- |
| C=CCC/C(O)=C\C | 4.2 |
| C=CCC/C(O)=C/C | 0.0 |

**C5H5N3O2 (±1.9 kJ/mol)**

| isomer | ΔH relative to the lowest isomer listed (kJ/mol) |
| --- | --- |
| COC(=O)c1cncnn1 | 100.7 |
| O=CN(O)c1ccnnc1 | 229.0 |
| C#Cn1cc(O)nc1NO | 343.7 |
| C=Cc1nnc(C(=O)O)[nH]1 | 0.0 |
| COC(=O)c1nccnn1 | 115.1 |

**C13H15FO3S (±1.2 kJ/mol)**

| isomer | ΔH relative to the lowest isomer listed (kJ/mol) |
| --- | --- |
| C=C[C@@H](OC/C=C\S(C)(=O)=O)c1ccc(F)cc1 | 11.5 |
| C=C[C@@H](OC/C=C/S(C)(=O)=O)c1ccc(F)cc1 | 0.0 |

**C10H15BO5 (±1.1 kJ/mol)**

| isomer | ΔH relative to the lowest isomer listed (kJ/mol) |
| --- | --- |
| COc1ccc(C[C@@H](O)[C@H](O)B(O)O)cc1 | 0.0 |
| COc1ccc(C[C@@H](O)[C@@H](O)B(O)O)cc1 | 2.9 |

**C13H22N3O3P (±1.3 kJ/mol)**

| isomer | ΔH relative to the lowest isomer listed (kJ/mol) |
| --- | --- |
| CP(C)[C@@H]1CCCOCC[C@@H]1NC(=O)c1cnoc1N | 0.0 |
| CP(C)[C@@H]1CCCOCC[C@H]1NC(=O)c1cnoc1N | 0.2 |

**C16H20BClN2O2S2 (±1.4 kJ/mol)**

| isomer | ΔH relative to the lowest isomer listed (kJ/mol) |
| --- | --- |
| C#Cc1cnc(Cl)c(B(O)OC[C@@H]2CCCN[C@H]3SCSC[C@@H]23)c1 | 12.6 |
| C#Cc1cnc(Cl)c(B(O)OC[C@@H]2CCCN[C@H]3SCSC[C@H]23)c1 | 0.0 |
| C#Cc1cnc(Cl)c(B(O)OC[C@@H]2CCCN[C@@H]3SCSC[C@@H]23)c1 | 14.2 |
| C#Cc1cnc(Cl)c(B(O)OC[C@@H]2CCCN[C@@H]3SCSC[C@H]23)c1 | 5.4 |